## Reaction enthalpies from bond strengths (calculated, isolated molecules, 298.15 K, bond dissociation enthalpies in kJ/mol, from a machine-learned potential, ±2 kJ/mol)

CC(C)c1cnc(C#N)nc1 + chloromethane, CCl -> isobutane, CC(C)C + N#Cc1ncc(Cl)cn1
Broken: C-C in CC(C)c1cnc(C#N)nc1 436, C-Cl in chloromethane, CCl 350
Formed: C-C in isobutane, CC(C)C 369, C-Cl in N#Cc1ncc(Cl)cn1 405
ΔH = 786 - 774 = 12 kJ/mol

CC(C)c1cnc(C(=O)O)nc1 + hydrogen, [H][H] -> CC(C)c1cnc(C=O)nc1 + water, O
Broken: C-O in CC(C)c1cnc(C(=O)O)nc1 461, H-H in hydrogen, [H][H] 435
Formed: C-H in CC(C)c1cnc(C=O)nc1 384, O-H in water, O 496
ΔH = 896 - 880 = 16 kJ/mol

CC(C)c1cnc(C=O)nc1 + water, O -> methanol, CO + CCc1cnc(C=O)nc1
Broken: C-C in CC(C)c1cnc(C=O)nc1 318, O-H in water, O 496
Formed: C-O in methanol, CO 384, C-H in CCc1cnc(C=O)nc1 364
ΔH = 814 - 748 = 66 kJ/mol